Bond strengths of NCc1ccncc1Cc1ccccc1 (computed, isolated molecules, 298.15 K, ±3 kJ/mol):

bond,radicals formed,bond dissociation enthalpy (kJ/mol)
C-H,NCc1ccncc1Cc1cc[c]cc1 + [H],473.0
C-H,NCc1ccncc1Cc1[c]cccc1 + [H],472.9
C-H,NCc1[c]cncc1Cc1ccccc1 + [H],471.3
C-H,NCc1ccncc1Cc1c[c]ccc1 + [H],471.1
C-H,NCc1c[c]ncc1Cc1ccccc1 + [H],449.4
C-H,NCc1ccn[c]c1Cc1ccccc1 + [H],447.2
N-H,[NH]Cc1ccncc1Cc1ccccc1 + [H],419.0
C-C,[CH2]N + [c]1ccncc1Cc1ccccc1,403.1
C-C,NCc1[c]cncc1 + [CH2]c1ccccc1,385.1
C-C,[CH2]c1cnccc1CN + [c]1ccccc1,384.9
C-H,NCc1ccncc1[CH]c1ccccc1 + [H],354.2
C-H,N[CH]c1ccncc1Cc1ccccc1 + [H],332.6
C-N,[NH2] + [CH2]c1ccncc1Cc1ccccc1,312.3